## Electron affinities of radicals (computed, isolated molecules, 298.15 K, machine-learned potential, ±0.02 eV)

radical: anion | electron affinity (eV)
[CH2]C(=O)c1cccc(SC)c1: [CH2-]C(=O)c1cccc(SC)c1 | 2.174
CSc1cccc(C[NH])c1: CSc1cccc(C[NH-])c1 | 1.125
CSc1cccc([NH])c1: CSc1cccc([NH-])c1 | 1.789
[CH2]S(=O)(=O)c1cccc(SC)c1: [CH2-]S(=O)(=O)c1cccc(SC)c1 | 2.451